## Tautomers (computed, gas phase, 298.15 K, machine-learned potential, ±1.5 kJ/mol)

tautomer A,tautomer B,ΔH (A to B) (kJ/mol),ΔG (A to B) (kJ/mol),B at equilibrium (%)
C#CC=NC(C)=O,C#CC=NC(=C)O,58,61,<1
Cc1ncccc1NO,C=C1NC=CC=C1NO,89,90,<1